## Computed binding of pairs of molecules (gas phase, best geometry found, against the relaxed molecules far apart, ±0.1 kcal/mol)

pair                        interaction energy (kcal/mol)  closest contact
CF with N#N                 -0.9                           H···N 2.89 Å
CCCCC=O with COC=O          -4.2                           O···H 2.41 Å
COCOC=O with c1ccncc1       -5.1                           O···H 2.43 Å
C=CC[S@@](C)=O with CS      -5.2                           O···H 2.37 Å
CN(C=O)C[SiH3] with CN(C)C  -5.4                           O···H 2.64 Å
N#CCC[SiH3] with CC#N       -6.5                           N···H 2.49 Å
[OH-] with C=C              -9.8                           O···H 1.85 Å
NC(=O)C[SiH3] with CCO      -10.9                          O···H 1.87 Å

7
CF and N#N, interaction energy -0.9 kcal/mol
C 0.917 -0.635 0.071
F -0.192 -0.880 -0.719
H 1.200 -1.558 0.570
H 1.728 -0.289 -0.565
H 0.662 0.126 0.803
N -1.746 1.629 0.283
N -2.569 1.608 -0.443

24
CCCCC=O and COC=O, interaction energy -4.2 kcal/mol
C 0.610 -0.660 -3.534
C 0.474 0.423 -2.472
C 0.825 -0.054 -1.067
C -0.123 -1.119 -0.544
C 0.149 -1.532 0.870
O 1.078 -1.137 1.536
H -0.089 -1.479 -3.366
H 1.617 -1.077 -3.534
H 0.413 -0.263 -4.529
H -0.547 0.814 -2.476
H 1.126 1.260 -2.730
H 0.811 0.790 -0.376
H 1.847 -0.439 -1.051
H -0.091 -2.030 -1.150
H -1.161 -0.774 -0.574
H -0.574 -2.250 1.297
C -0.463 0.818 3.866
O -0.525 1.950 2.979
C -1.176 1.735 1.843
O -1.706 0.706 1.515
H -1.466 0.451 4.069
H 0.136 0.031 3.418
H 0.000 1.190 4.772
H -1.166 2.645 1.236

23
COCOC=O and c1ccncc1, interaction energy -5.1 kcal/mol
C 1.528 1.793 1.401
O 0.549 1.999 2.408
C -0.535 1.169 2.270
O -0.122 -0.170 2.607
C -1.004 -1.118 2.299
O -2.123 -0.927 1.900
H 1.090 1.922 0.409
H 2.299 2.539 1.561
H 1.959 0.795 1.474
H -0.921 1.148 1.248
H -1.300 1.492 2.970
H -0.571 -2.103 2.484
C -0.122 -0.598 -3.272
C -1.286 -0.668 -2.520
C -1.184 -0.878 -1.149
N -0.018 -1.012 -0.510
C 1.094 -0.944 -1.247
C 1.097 -0.741 -2.621
H -0.162 -0.438 -4.339
H -2.258 -0.565 -2.979
H -2.067 -0.938 -0.525
H 2.027 -1.059 -0.709
H 2.031 -0.697 -3.162